Computed vibrations (isolated molecules, harmonic):

**C[C@@H]1c2c(Nc3cnsc3)ccnc2[C@H]1[Si](C)(C)CC#N, C15H18N4SSi**

Harmonic vibrations (cm^-1): 26, 29, 40, 57, 65, 82, 87, 110, 116, 147, 157, 168, 170, 178, 195, 204, 216, 242, 253, 277, 286, 314, 325, 363, 374, 397, 470, 492, 511, 526, 575, 585, 616, 641, 648, 662, 681, 700, 711, 719, 727, 754, 766, 788, 809, 815, 820, 838, 859, 865, 869, 892, 899, 908, 959, 974, 1006, 1015, 1049, 1079, 1088, 1102, 1149, 1169, 1181, 1182, 1197, 1203, 1230, 1245, 1273, 1286, 1292, 1297, 1345, 1365, 1387, 1409, 1411, 1423, 1441, 1460, 1461, 1467, 1474, 1490, 1497, 1501, 1547, 1585, 1626, 1649, 2281, 3026, 3028, 3028, 3038, 3048, 3064, 3104, 3105, 3108, 3112, 3114, 3114, 3116, 3168, 3185, 3197, 3212, 3639
Zero-point energy: 190.5 kcal/mol
Entropy at 298.15 K (vibrations below 60 cm^-1 counted as 60): 649.1 J/(mol K)
Rotational constants (GHz): 0.424, 0.202, 0.169

**C[C@@H]1c2cc(C#N)oc2SC[C@H]1B(O)O, C9H10BNO3S**

Harmonic vibrations (cm^-1): 24, 47, 95, 109, 123, 148, 191, 213, 236, 248, 266, 295, 344, 376, 443, 451, 479, 488, 517, 532, 577, 582, 615, 644, 655, 680, 740, 756, 832, 849, 855, 950, 981, 1003, 1010, 1032, 1063, 1078, 1120, 1136, 1166, 1197, 1223, 1230, 1275, 1285, 1325, 1338, 1349, 1390, 1416, 1421, 1438, 1472, 1507, 1509, 1540, 1628, 2278, 2958, 3026, 3038, 3051, 3114, 3118, 3120, 3261, 3851, 3881
Zero-point energy: 117.5 kcal/mol
Entropy at 298.15 K (vibrations below 60 cm^-1 counted as 60): 494.4 J/(mol K)
Rotational constants (GHz): 1.216, 0.301, 0.251

**C[C@@H]1c2ccccc2C[C@@H](S)N[C@H]1NC(=O)c1nccnn1, C15H17N5OS**

Harmonic vibrations (cm^-1): 21, 25, 36, 54, 71, 80, 116, 140, 142, 175, 205, 221, 243, 248, 274, 299, 301, 330, 365, 375, 400, 425, 436, 462, 476, 492, 547, 559, 567, 587, 638, 641, 645, 692, 731, 738, 752, 767, 775, 808, 836, 837, 883, 888, 893, 923, 942, 961, 980, 996, 998, 1009, 1010, 1029, 1064, 1069, 1099, 1107, 1113, 1125, 1136, 1159, 1173, 1176, 1181, 1200, 1212, 1225, 1259, 1280, 1292, 1308, 1318, 1328, 1342, 1362, 1380, 1384, 1402, 1410, 1422, 1451, 1480, 1486, 1496, 1503, 1508, 1532, 1551, 1577, 1591, 1629, 1653, 1763, 2692, 2989, 2999, 3018, 3032, 3044, 3107, 3113, 3123, 3162, 3174, 3183, 3190, 3205, 3212, 3540, 3604
Zero-point energy: 194.7 kcal/mol
Entropy at 298.15 K (vibrations below 60 cm^-1 counted as 60): 598.9 J/(mol K)
Rotational constants (GHz): 0.530, 0.134, 0.118

**C[C@@H]1c2ccccc2C[C@H](S)N[C@H]1NC(=O)c1nccnn1, C15H17N5OS**

Harmonic vibrations (cm^-1): 22, 26, 32, 63, 69, 95, 125, 138, 170, 191, 196, 205, 220, 234, 274, 300, 313, 324, 341, 365, 367, 410, 429, 467, 472, 509, 546, 568, 585, 602, 616, 639, 696, 720, 735, 750, 761, 781, 786, 836, 837, 846, 865, 889, 892, 898, 954, 960, 965, 1000, 1009, 1011, 1026, 1038, 1051, 1069, 1078, 1085, 1111, 1120, 1138, 1153, 1178, 1179, 1193, 1202, 1212, 1226, 1253, 1273, 1290, 1310, 1322, 1343, 1348, 1365, 1374, 1383, 1394, 1412, 1423, 1449, 1477, 1486, 1500, 1506, 1511, 1530, 1547, 1577, 1591, 1626, 1650, 1753, 2693, 2970, 3034, 3045, 3050, 3073, 3107, 3118, 3152, 3167, 3173, 3182, 3193, 3208, 3211, 3520, 3579
Zero-point energy: 194.9 kcal/mol
Entropy at 298.15 K (vibrations below 60 cm^-1 counted as 60): 596.0 J/(mol K)
Rotational constants (GHz): 0.336, 0.198, 0.160